Conformers of CC#C/C=N/OC(=O)C[C@H]1CO1, calculated (isolated molecules, atoms numbered as in the SMILES, hydrogens last, ±0.004 eV):

conformer,shape,relative energy (eV)
1,C4-N5-O6-C7 -179°; N5-O6-C7-O8 180°; O6-C7-C9-C10 -180°; C7-C9-C10-C11 95°,0.000
2,C4-N5-O6-C7 180°; N5-O6-C7-O8 179°; O6-C7-C9-C10 -180°; C7-C9-C10-C11 94°,0.000
3,C4-N5-O6-C7 179°; N5-O6-C7-O8 -1°; O6-C7-C9-C10 179°; C7-C9-C10-C11 93°,0.023
4,C4-N5-O6-C7 179°; N5-O6-C7-O8 179°; O6-C7-C9-C10 77°; C7-C9-C10-C11 85°,0.026